Calculated conformers (gas phase, atoms numbered as in the SMILES, hydrogens last, from a machine-learned potential, ±0.4 kJ/mol)

**CO/C=C/[C@@H](O)[S@@](C)=O**

{"conformer": "1", "shape": "C1-O2-C3-C4 0°; C3-C4-C5-O6 123°; C4-C5-O6-H16 83°; C4-C5-S7-C8 167°; hydrogen bond O6-H···O9 1.99 Å", "relative_energy_kj_per_mol": 0.0}
{"conformer": "2", "shape": "C1-O2-C3-C4 177°; C3-C4-C5-O6 -5°; C4-C5-O6-H16 88°; C4-C5-S7-C8 162°; hydrogen bond O6-H···O9 1.91 Å", "relative_energy_kj_per_mol": 7.6}
{"conformer": "3", "shape": "C1-O2-C3-C4 164°; C3-C4-C5-O6 126°; C4-C5-O6-H16 163°; C4-C5-S7-C8 83°; hydrogen bond O6-H···O9 2.13 Å", "relative_energy_kj_per_mol": 9.6}
{"conformer": "4", "shape": "C1-O2-C3-C4 -169°; C3-C4-C5-O6 -14°; C4-C5-O6-H16 166°; C4-C5-S7-C8 78°; hydrogen bond O6-H···O9 2.18 Å", "relative_energy_kj_per_mol": 10.9}
{"conformer": "5", "shape": "C1-O2-C3-C4 0°; C3-C4-C5-O6 3°; C4-C5-O6-H16 -164°; C4-C5-S7-C8 -59°", "relative_energy_kj_per_mol": 12.1}

**CO/C=C\[C@@H](O)[S@@](C)=O**

{"conformer": "1", "shape": "C1-O2-C3-C4 -162°; C3-C4-C5-O6 144°; C4-C5-O6-H16 162°; C4-C5-S7-C8 85°; hydrogen bond O6-H···O9 2.13 Å", "relative_energy_kj_per_mol": 0.0}
{"conformer": "2", "shape": "C1-O2-C3-C4 -166°; C3-C4-C5-O6 150°; C4-C5-O6-H16 87°; C4-C5-S7-C8 163°; hydrogen bond O6-H···O9 1.94 Å", "relative_energy_kj_per_mol": 2.9}
{"conformer": "3", "shape": "C1-O2-C3-C4 171°; C3-C4-C5-O6 163°; C4-C5-O6-H16 87°; C4-C5-S7-C8 162°; hydrogen bond O6-H···O9 1.93 Å", "relative_energy_kj_per_mol": 3.2}
{"conformer": "4", "shape": "C1-O2-C3-C4 -132°; C3-C4-C5-O6 -36°; C4-C5-O6-H16 41°; C4-C5-S7-C8 -179°", "relative_energy_kj_per_mol": 4.8}
{"conformer": "5", "shape": "C1-O2-C3-C4 158°; C3-C4-C5-O6 -18°; C4-C5-O6-H16 21°; C4-C5-S7-C8 -63°", "relative_energy_kj_per_mol": 11.5}

**CO/C=C\[C@@H](O)c1ccc(C(F)(F)F)cc1**

{"conformer": "1", "shape": "C1-O2-C3-C4 -168°; C3-C4-C5-O6 132°; C4-C5-O6-H23 -55°; C4-C5-C7-C8 -114°; C9-C10-C11-F12 99°", "relative_energy_kj_per_mol": 0.0}
{"conformer": "2", "shape": "C1-O2-C3-C4 -168°; C3-C4-C5-O6 129°; C4-C5-O6-H23 -52°; C4-C5-C7-C8 66°; C9-C10-C11-F12 -74°", "relative_energy_kj_per_mol": 0.0}
{"conformer": "3", "shape": "C1-O2-C3-C4 -168°; C3-C4-C5-O6 129°; C4-C5-O6-H23 -53°; C4-C5-C7-C8 -115°; C9-C10-C11-F12 138°", "relative_energy_kj_per_mol": 0.0}
{"conformer": "4", "shape": "C1-O2-C3-C4 -167°; C3-C4-C5-O6 133°; C4-C5-O6-H23 -54°; C4-C5-C7-C8 69°; C9-C10-C11-F12 97°", "relative_energy_kj_per_mol": 0.1}
{"conformer": "5", "shape": "C1-O2-C3-C4 -167°; C3-C4-C5-O6 145°; C4-C5-O6-H23 -180°; C4-C5-C7-C8 90°; C9-C10-C11-F12 -108°", "relative_energy_kj_per_mol": 2.6}